A distorted molecule, computed positions (Å) and forces (eV/Å, ±0.009). Atoms in the order of the SMILES, hydrogens last

# C[S@](=O)CC(=O)OC(=O)CC(N)=O

Energy above the relaxed shape: 4.655 eV

Positions:
C1 -2.776 -0.623 0.681
S2 -1.525 -0.079 1.849
O3 -1.107 1.129 1.321
C4 -0.406 -1.529 1.723
C5 -0.049 -1.846 0.155
O6 -0.537 -2.646 -0.428
O7 0.832 -0.843 -0.167
C8 0.492 -0.150 -1.385
O9 -0.483 -0.151 -1.891
C10 1.895 0.593 -1.709
C11 2.196 1.912 -1.062
N12 1.310 2.251 0.058
O13 3.067 2.468 -1.279
H14 -2.341 -0.768 -0.379
H15 -3.225 -1.649 0.881
H16 -3.582 0.143 0.540
H17 -0.951 -2.524 2.229
H18 0.388 -1.201 2.423
H19 1.724 0.913 -2.692
H20 2.822 0.002 -1.695
H21 1.451 3.136 0.484
H22 0.660 1.778 0.444

Forces:
C1 -0.778 -1.593 -2.379
S2 -4.124 -5.861 3.032
O3 3.168 5.404 -2.672
C4 -0.593 -2.405 -0.222
C5 3.358 7.239 9.401
O6 -3.575 -6.490 -5.830
O7 -0.942 -0.518 -1.547
C8 12.231 0.794 5.078
O9 -8.463 -0.016 -4.460
C10 -2.211 -0.929 -0.504
C11 -16.617 -9.764 8.155
N12 6.279 3.704 -4.742
O13 15.992 10.744 -4.826
H14 -0.289 0.488 1.632
H15 0.496 1.363 0.305
H16 0.799 -0.574 0.661
H17 1.111 2.864 -1.347
H18 0.105 -0.482 -0.862
H19 0.059 0.187 -1.858
H20 -0.786 -0.217 0.288
H21 0.393 0.556 0.036
H22 -5.615 -4.496 2.660